Geometry and vibrations (computed, gas phase, Å, at the energy minimum):

**Cc1ccc([C@@H]2CC[C@@H]2c2ccco2)cc1, C15H16O**

Frequencies (harmonic, cm-1): 34, 37, 45, 51, 97, 110, 180, 197, 239, 315, 319, 356, 413, 417, 444, 488, 530, 608, 609, 649, 690, 712, 730, 743, 754, 811, 822, 832, 850, 861, 874, 898, 910, 951, 957, 961, 982, 988, 1007, 1024, 1031, 1041, 1059, 1065, 1089, 1110, 1138, 1165, 1187, 1207, 1219, 1225, 1232, 1246, 1254, 1264, 1273, 1279, 1322, 1340, 1364, 1381, 1417, 1433, 1443, 1490, 1497, 1501, 1510, 1550, 1556, 1620, 1642, 1666, 3036, 3064, 3069, 3072, 3083, 3102, 3122, 3124, 3135, 3163, 3167, 3180, 3192, 3257, 3268, 3290
Zero-point energy: 7.354 eV
Entropy at 298.15 K (vibrations below 60 cm^-1 counted as 60): 496.5 J/(mol K)
Rotational constants (GHz): 0.732, 0.470, 0.345

32
C15H16O
C 1.753 -0.252 1.535
C 0.650 -2.318 0.392
H 0.912 1.786 1.988
H 1.349 1.226 -1.646
C -2.250 0.914 -0.324
H -0.516 1.035 -3.213
C -0.716 1.033 -2.149
C -0.431 -3.153 0.823
C -0.798 -2.690 2.041
H -0.870 -3.983 0.299
H -2.868 0.368 -3.603
O -0.026 -1.630 2.402
H 2.633 -0.452 -0.450
C -1.194 1.023 0.569
H 2.130 -0.211 2.558
H -1.547 -2.990 2.750
H 1.191 -2.377 -0.536
C -3.175 0.837 -2.670
C -2.029 0.920 -1.702
C 0.857 -1.413 1.383
H -3.260 0.819 0.053
H -3.555 1.831 -2.909
H 3.882 -0.435 0.810
C 1.229 1.183 1.138
H 2.747 2.050 -0.305
C 0.345 1.142 -1.254
C 0.125 1.142 0.121
H 3.264 1.924 1.382
H -1.389 1.004 1.634
C 2.903 -0.056 0.529
H -4.000 0.260 -2.253
C 2.653 1.464 0.607

**Cc1ccc([C@@H]2CC[C@H]2c2ccco2)cc1, C15H16O**

Frequencies (harmonic, cm-1): 3, 25, 41, 50, 82, 121, 150, 187, 233, 287, 317, 359, 389, 411, 430, 499, 528, 586, 610, 649, 683, 705, 734, 745, 772, 812, 824, 831, 854, 876, 879, 899, 925, 942, 954, 962, 985, 988, 1005, 1017, 1030, 1041, 1064, 1090, 1091, 1119, 1134, 1183, 1203, 1214, 1221, 1237, 1245, 1249, 1253, 1264, 1272, 1282, 1315, 1339, 1353, 1387, 1417, 1422, 1438, 1489, 1497, 1501, 1508, 1553, 1557, 1618, 1642, 1666, 3037, 3045, 3062, 3072, 3076, 3103, 3122, 3126, 3138, 3162, 3165, 3178, 3184, 3255, 3266, 3291
Zero-point energy: 7.348 eV
Entropy at 298.15 K (vibrations below 60 cm^-1 counted as 60): 502.2 J/(mol K)
Rotational constants (GHz): 0.991, 0.304, 0.248

32
C15H16O
H 0.806 -3.070 3.990
H -3.685 1.036 -4.035
C 0.830 2.223 1.329
C 1.979 -3.315 2.107
C 0.150 0.885 0.969
H -2.294 0.265 -4.787
C 1.551 0.211 1.058
C 1.997 1.412 1.929
C 2.250 -2.297 1.135
C 1.241 -2.720 3.073
H -0.480 -1.405 -0.319
H 1.832 1.196 2.983
H -1.009 2.832 -0.563
C -1.630 -0.691 -1.981
C -2.952 0.240 -3.917
H 1.145 2.751 0.428
H 3.010 1.781 1.785
C -1.175 1.838 -0.956
H -0.437 0.543 1.825
H 2.290 -4.344 2.086
C 1.657 -1.161 1.587
H -3.477 -0.713 -3.929
H 2.035 0.248 0.081
H 0.293 2.908 1.980
C -1.930 1.676 -2.115
O 1.033 -1.408 2.777
H 2.809 -2.393 0.221
C -0.642 0.736 -0.292
C -2.167 0.411 -2.647
H -1.807 -1.686 -2.372
H -2.343 2.546 -2.609
C -0.882 -0.534 -0.822

**Cc1ccc([C@@H]2CC[C@H]2c2ccncc2)cc1, C16H17N**

Frequencies (harmonic, cm-1): 14, 24, 35, 41, 96, 108, 146, 199, 217, 281, 297, 349, 366, 384, 413, 414, 477, 520, 548, 582, 635, 653, 676, 723, 738, 760, 787, 821, 833, 836, 852, 889, 912, 932, 949, 964, 981, 984, 992, 1004, 1007, 1007, 1020, 1039, 1065, 1083, 1092, 1100, 1117, 1135, 1203, 1218, 1222, 1231, 1240, 1243, 1248, 1253, 1262, 1272, 1274, 1316, 1336, 1352, 1376, 1398, 1418, 1443, 1448, 1490, 1496, 1502, 1510, 1533, 1556, 1602, 1621, 1648, 1665, 3038, 3038, 3053, 3064, 3069, 3105, 3122, 3127, 3135, 3163, 3165, 3168, 3169, 3180, 3182, 3188, 3195
Zero-point energy: 7.850 eV
Entropy at 298.15 K (vibrations below 60 cm^-1 counted as 60): 512.2 J/(mol K)
Rotational constants (GHz): 0.836, 0.273, 0.222

34
C16H17N
C 1.197 -1.115 -0.768
H -4.152 3.452 -0.795
H -1.897 2.816 2.092
H 1.748 0.274 0.794
C 1.261 -4.285 1.315
N 0.101 -4.261 1.972
H 2.000 0.954 -2.177
C -0.699 -3.216 1.730
H -4.046 3.461 0.967
C 1.668 -3.301 0.419
H -3.217 4.695 0.027
H 2.624 -3.390 -0.078
H 3.250 1.208 -0.943
C -0.642 1.508 -1.303
C -3.490 3.639 0.048
C 1.300 0.333 -0.201
H 3.364 -1.262 -0.557
C -0.386 -2.188 0.853
H -0.308 1.139 -2.265
C -2.264 2.772 -0.019
H 0.143 1.444 1.978
H -1.638 -3.205 2.267
C 2.417 0.578 -1.244
H 1.901 -5.135 1.514
H -2.336 2.510 -2.147
H 0.495 -1.099 -1.605
H -1.080 -1.371 0.704
C -0.395 1.680 1.069
C 2.634 -0.949 -1.303
C -1.549 2.454 1.133
C -1.793 2.283 -1.238
H 2.879 -1.402 -2.261
C 0.832 -2.218 0.171
C 0.079 1.195 -0.149

**Cl[C@@H]1CC[C@@H]1Cc1ccccc1, C11H13Cl**

Frequencies (harmonic, cm-1): 35, 61, 79, 133, 152, 241, 310, 350, 381, 412, 418, 500, 573, 625, 630, 712, 737, 756, 824, 837, 860, 892, 902, 923, 934, 958, 987, 1005, 1019, 1020, 1050, 1053, 1094, 1104, 1128, 1172, 1190, 1199, 1218, 1234, 1242, 1260, 1272, 1295, 1305, 1332, 1335, 1360, 1393, 1486, 1490, 1490, 1508, 1533, 1632, 1654, 3044, 3072, 3079, 3085, 3095, 3113, 3132, 3149, 3166, 3169, 3185, 3194, 3207
Zero-point energy: 5.764 eV
Entropy at 298.15 K (vibrations below 60 cm^-1 counted as 60): 433.4 J/(mol K)
Rotational constants (GHz): 1.984, 0.392, 0.364

25
C11H13Cl
H -1.690 0.013 0.994
C 1.300 1.107 -1.349
C -0.957 -1.535 2.478
H -1.596 -0.623 -1.549
H 1.663 -1.308 -0.147
C 0.647 -0.928 -0.025
C 0.500 -0.359 1.382
Cl 1.545 -2.876 2.275
C -0.860 0.146 -1.746
H -1.266 -2.319 1.790
H -1.081 0.659 2.529
C -0.190 2.125 -2.946
C 0.567 -1.407 2.512
C -1.134 1.142 -2.679
C 0.358 0.116 -1.068
H -0.025 -1.778 -0.153
H 0.912 -0.960 3.441
C -0.977 -0.143 1.801
H 1.776 2.860 -2.488
H -2.083 1.147 -3.197
C 1.032 2.104 -2.279
H -0.399 2.897 -3.673
H -1.467 -1.663 3.428
H 1.169 0.493 1.505
H 2.255 1.092 -0.838